Calculated conformers (gas phase, atoms numbered as in the SMILES, hydrogens last, ±0.4 kJ/mol)

**C(=N\[C@H]1CC[C@H]2CNC[C@H]2SC1)/c1ccncc1**

conformer,shape,ΔE (kJ/mol)
1,C1-N2-C3-C4 119°; N2-C1-C13-C14 -2°,0.00
2,C1-N2-C3-C4 -136°; N2-C1-C13-C14 0°,3.34
3,C1-N2-C3-C4 113°; N2-C1-C13-C14 -1°,3.87

**C(=N/[C@H]1CC[C@@H]2COC[C@@H]2S1)/[C@H]1CCCCO1**

conformer,shape,ΔE (kJ/mol)
1,C1-N2-C3-C4 131°; N2-C1-C12-C13 -85°; N2 on C3 equatorial; C7 on C6 equatorial; C9 on C10 axial; C1 on C12 equatorial,0.00
2,C1-N2-C3-C4 138°; N2-C1-C12-C13 -101°; N2 on C3 equatorial; C7 on C6 equatorial; C9 on C10 axial; C1 on C12 equatorial,0.61
3,C1-N2-C3-C4 139°; N2-C1-C12-C13 80°,2.10
4,C1-N2-C3-C4 140°; N2-C1-C12-C13 -89°,2.62
5,C1-N2-C3-C4 135°; N2-C1-C12-C13 79°,9.72

**C(=N\[C@H]1CC[C@H]2COC[C@H]2S1)/[C@@H]1CCCCO1**

conformer,shape,ΔE (kJ/mol)
1,C1-N2-C3-C4 129°; N2-C1-C12-C13 -93°; N2 on C3 axial; C7 on C6 equatorial; C9 on C10 axial; C1 on C12 equatorial,0.00
2,C1-N2-C3-C4 132°; N2-C1-C12-C13 -72°; N2 on C3 axial; C7 on C6 equatorial; C9 on C10 axial; C1 on C12 equatorial,0.51
3,C1-N2-C3-C4 -140°; N2-C1-C12-C13 -63°; N2 on C3 axial; C7 on C6 equatorial; C9 on C10 axial; C1 on C12 equatorial,2.37
4,C1-N2-C3-C4 132°; N2-C1-C12-C13 -94°; N2 on C3 equatorial; C7 on C6 axial; C9 on C10 equatorial; C1 on C12 equatorial,7.23
5,C1-N2-C3-C4 136°; N2-C1-C12-C13 -83°; N2 on C3 equatorial; C7 on C6 axial; C9 on C10 equatorial; C1 on C12 equatorial,7.41

**C(=N/[C@H]1CC[C@H]2COCCCC[C@]23CC[C@H]13)/[C@@H]1CCCCS1**

conformer,shape,ΔE (kJ/mol)
1,C1-N2-C3-C4 103°; N2-C1-C17-C18 -149°,0.00
2,C1-N2-C3-C4 98°; N2-C1-C17-C18 -155°,4.10
3,C1-N2-C3-C4 148°; N2-C1-C17-C18 -101°,5.50
4,C1-N2-C3-C4 116°; N2-C1-C17-C18 -78°,5.79
5,C1-N2-C3-C4 133°; N2-C1-C17-C18 -166°,15.65

**C(=N/[C@H]1CC[C@H]2COCCCC[C@]23CC[C@@H]13)/[C@H]1CCCCS1**

conformer,shape,ΔE (kJ/mol)
1,C1-N2-C3-C4 156°; N2-C1-C17-C18 141°; N2 on C3 axial; C7 on C6 equatorial; C12 on C13 axial; C14 on C13 equatorial; C15 on C16 equatorial; C1 on C17 equatorial,0.00
2,C1-N2-C3-C4 79°; N2-C1-C17-C18 125°; N2 on C3 axial; C7 on C6 equatorial; C12 on C13 axial; C14 on C13 equatorial; C15 on C16 equatorial; C1 on C17 equatorial,12.98
3,C1-N2-C3-C4 86°; N2-C1-C17-C18 104°; N2 on C3 axial; C7 on C6 equatorial; C12 on C13 axial; C14 on C13 equatorial; C15 on C16 equatorial; C1 on C17 equatorial,13.88
4,C1-N2-C3-C4 155°; N2-C1-C17-C18 136°,21.53
5,C1-N2-C3-C4 155°; N2-C1-C17-C18 147°,22.67

**C(=N/[C@H]1CC[C@H]2COCCCC[C@@]23CC[C@@H]13)/[C@H]1CCCCS1**

conformer,shape,ΔE (kJ/mol)
1,C1-N2-C3-C4 145°; N2-C1-C17-C18 152°,0.00
2,C1-N2-C3-C4 93°; N2-C1-C17-C18 97°,8.13
3,C1-N2-C3-C4 129°; N2-C1-C17-C18 156°,13.10
4,C1-N2-C3-C4 111°; N2-C1-C17-C18 19°,16.56